**Calculated enthalpies of isomers (isolated molecules, 298.15 K)**

C12H10FNO (±0.2 kcal/mol):

isomer	ΔH relative to the lowest isomer listed (kcal/mol)
C#CCCC(=O)/N=C/c1ccc(F)cc1	0.0
C#CCCC(=O)/N=C\c1ccc(F)cc1	2.8

C4H6F3N3O3 (±0.6 kcal/mol):

isomer	ΔH relative to the lowest isomer listed (kcal/mol)
CC(=O)NNC(=O)NOC(F)(F)F	0.0
O=C(NC[N+](=O)[O-])NCC(F)(F)F	10.5
N[C@H](C(=O)NCC(F)(F)F)[N+](=O)[O-]	16.1
N[C@H](C(=O)NC[N+](=O)[O-])C(F)(F)F	18.3